A relaxed molecule, calculated positions (pm). Atoms in the order of the SMILES, hydrogens last

atom x y z
C1 104.3 -181.3 23.0
C2 -18.9 -102.0 67.3
C3 -127.6 -109.6 -40.3
C4 -74.2 -166.9 194.3
C5 17.2 41.5 102.0
C6 60.4 139.5 21.9
O7 88.0 265.7 69.1
C8 84.6 135.6 -125.5
C9 -20.1 216.1 -199.7
F10 7.4 212.2 -335.7
H11 148.4 -141.0 -67.9
H12 77.2 -285.4 4.1
H13 180.8 -179.6 100.8
H14 -156.3 -213.6 -56.9
H15 -216.3 -54.4 -9.0
H16 -94.4 -69.0 -135.7
H17 -163.2 -114.2 229.2
H18 -101.5 -270.7 175.3
H19 0.0 -165.2 274.3
H20 7.3 67.4 207.3
H21 68.9 268.1 163.3
H22 182.8 178.8 -145.7
H23 84.2 33.6 -162.5
H24 -19.3 320.3 -168.4
H25 -119.6 174.3 -184.8

Bonds of each atom but hydrogen, with their lengths:
C1: C2 153.1, H11 108.8, H12 109.2, H13 109.1
C2: C1 153.1, C3 153.1, C4 153.0, C5 152.0
C3: C2 153.1, H14 109.2, H15 109.1, H16 108.9
C4: C2 153.0, H17 109.2, H18 109.0, H19 109.1
C5: C2 152.0, C6 133.7, H20 108.9
C6: C5 133.7, O7 137.5, C8 149.4
O7: C6 137.5, H21 96.1
C8: C6 149.4, C9 151.5, H22 109.2, H23 108.5
C9: C8 151.5, F10 138.8, H24 108.8, H25 108.9
F10: C9 138.8

Double bond: C5=C6

C5=C6 E: C2 and O7 on opposite sides

SMILES: CC(C)(C)/C=C(/O)CCF